# Bond strengths of O=C(O)c1ccc2c(Cl)c[nH]c2c1, computed (isolated molecules, 298.15 K, from a machine-learned potential, ±0.6 kcal/mol)

bond	radicals formed	bond dissociation enthalpy (kcal/mol)
C-O	O=[C]c1ccc2c(Cl)c[nH]c2c1 + [OH]	109.3
C-C	O=[C]O + Clc1c[nH]c2c[c]ccc12	108.1
C-Cl	O=C(O)c1ccc2[c]c[nH]c2c1 + [Cl]	101.8
O-H	[O]C(=O)c1ccc2c(Cl)c[nH]c2c1 + [H]	109.2
C-H	O=C(O)c1[c]cc2c(Cl)c[nH]c2c1 + [H]	114.4
C-H	O=C(O)c1c[c]c2c(Cl)c[nH]c2c1 + [H]	114.5
C-H	O=C(O)c1ccc2c(Cl)[c][nH]c2c1 + [H]	121.0
N-H	O=C(O)c1ccc2c(c1)[N]C=C2Cl + [H]	90.1
C-H	O=C(O)c1[c]c2[nH]cc(Cl)c2cc1 + [H]	115.0